## Bond lengths and angles, computed (isolated molecules, atoms numbered as in the SMILES, hydrogens last)

### O=C(NCc1nsnc1C(=O)Nc1nnco1)c1cccnn1

| bond | length (Å) |
| --- | --- |
| O1=C2 | 1.221 |
| C2-N3 | 1.347 |
| N3-C4 | 1.442 |
| C4-C5 | 1.504 |
| C5:N6 | 1.323 |
| N6:S7 | 1.623 |
| S7:N8 | 1.620 |
| N8:C9 | 1.325 |
| C9-C10 | 1.489 |
| C10=O11 | 1.212 |
| C10-N12 | 1.370 |
| N12-C13 | 1.372 |
| C13:N14 | 1.290 |
| N14:N15 | 1.403 |
| N15:C16 | 1.282 |
| C16:O17 | 1.364 |
| C2-C18 | 1.505 |
| C18:C19 | 1.394 |
| C19:C20 | 1.375 |
| C20:C21 | 1.395 |
| C21:N22 | 1.331 |
| N22:N23 | 1.331 |
| C9:C5 | 1.427 |
| O17:C13 | 1.341 |
| N23:C18 | 1.330 |

| angle | value (degrees) |
| --- | --- |
| O1-C2-N3 | 124.9 |
| O1-C2-C18 | 120.8 |
| N3-C2-C18 | 114.4 |
| C2-N3-C4 | 121.3 |
| N3-C4-C5 | 112.2 |
| C4-C5-N6 | 120.8 |
| C4-C5-C9 | 127.0 |
| N6-C5-C9 | 112.2 |
| C5-N6-S7 | 107.9 |
| N6-S7-N8 | 99.0 |
| S7-N8-C9 | 106.9 |
| N8-C9-C10 | 120.5 |
| N8-C9-C5 | 114.0 |
| C10-C9-C5 | 125.5 |

### CC(=O)NC/C(Cc1ccccc1)=N\O

| bond | length (Å) |
| --- | --- |
| C1-C2 | 1.508 |
| C2=O3 | 1.221 |
| C2-N4 | 1.359 |
| N4-C5 | 1.450 |
| C5-C6 | 1.509 |
| C6-C7 | 1.501 |
| C7-C8 | 1.509 |
| C8:C9 | 1.393 |
| C9:C10 | 1.392 |
| C10:C11 | 1.390 |
| C11:C12 | 1.392 |
| C12:C13 | 1.389 |
| C6=N14 | 1.278 |
| N14-O15 | 1.416 |
| C13:C8 | 1.395 |

| angle | value (degrees) |
| --- | --- |
| C1-C2-O3 | 122.1 |
| C1-C2-N4 | 115.7 |
| O3-C2-N4 | 122.2 |
| C2-N4-C5 | 120.2 |
| N4-C5-C6 | 111.7 |
| C5-C6-C7 | 119.8 |
| C5-C6-N14 | 123.0 |
| C7-C6-N14 | 117.2 |
| C6-C7-C8 | 111.6 |
| C7-C8-C9 | 120.7 |
| C7-C8-C13 | 120.2 |
| C9-C8-C13 | 119.1 |
| C8-C9-C10 | 120.4 |
| C9-C10-C11 | 120.1 |

### CS(=O)(=O)c1sccc1/N=C/[C@]12CC[C@H]1CN2

| bond | length (Å) |
| --- | --- |
| C1-S2 | 1.765 |
| S2=O3 | 1.434 |
| S2=O4 | 1.432 |
| S2-C5 | 1.743 |
| C5:S6 | 1.719 |
| S6:C7 | 1.705 |
| C7:C8 | 1.367 |
| C8:C9 | 1.421 |
| C9-N10 | 1.400 |
| N10=C11 | 1.277 |
| C11-C12 | 1.472 |
| C12-C13 | 1.538 |
| C13-C14 | 1.550 |
| C14-C15 | 1.549 |
| C15-C16 | 1.530 |
| C16-N17 | 1.488 |
| C9:C5 | 1.381 |
| C15-C12 | 1.574 |
| N17-C12 | 1.476 |

| angle | value (degrees) |
| --- | --- |
| C1-S2-O3 | 107.2 |
| C1-S2-O4 | 108.8 |
| C1-S2-C5 | 102.9 |
| O3-S2-O4 | 120.3 |
| O3-S2-C5 | 109.6 |
| O4-S2-C5 | 106.8 |
| S2-C5-S6 | 119.3 |
| S2-C5-C9 | 128.1 |
| S6-C5-C9 | 112.2 |
| C5-S6-C7 | 91.1 |
| S6-C7-C8 | 113.0 |
| C7-C8-C9 | 112.1 |
| C8-C9-N10 | 123.1 |
| C8-C9-C5 | 111.6 |